# Computed bond strengths (gas phase, 298.15 K, some bonds left out, ±0.7 kcal/mol)

## O=C(c1cnon1)C(B(O)O)c1nnnn1C#CCCO

bond	radicals formed	bond dissociation enthalpy (kcal/mol)
B-O	O=C(c1cnon1)C([B]O)c1nnnn1C#CCCO + [OH]	151.4
C-C	[C]#Cn1nnnc1C(B(O)O)C(=O)c1cnon1 + [CH2]CO	124.8
C-N	O=C(c1cnon1)C(B(O)O)C1=NN=N[N]1 + [C]#CCCO	122.2
C-H	O=C(c1[c]non1)C(B(O)O)c1nnnn1C#CCCO + [H]	121.1
O-H	[O]B(O)C(C(=O)c1cnon1)c1nnnn1C#CCCO + [H]	118.0
O-H	[O]CCC#Cn1nnnc1C(B(O)O)C(=O)c1cnon1 + [H]	105.8
C-C	O=C([CH]B(O)O)c1cnon1 + OCCC#Cn1[c]nnn1	102.6
C-C	O=[C]C(B(O)O)c1nnnn1C#CCCO + [c]1cnon1	100.8
C-O	[CH2]CC#Cn1nnnc1C(B(O)O)C(=O)c1cnon1 + [OH]	96.3
C-B	O=C([CH]c1nnnn1C#CCCO)c1cnon1 + O[B]O	95.5
C-H	O=C(c1cnon1)C(B(O)O)c1nnnn1C#CC[CH]O + [H]	95.1
C-H	O=C([C](B(O)O)c1nnnn1C#CCCO)c1cnon1 + [H]	90.3
C-H	O=C(c1cnon1)C(B(O)O)c1nnnn1C#C[CH]CO + [H]	89.8
C-C	[CH2]C#Cn1nnnc1C(B(O)O)C(=O)c1cnon1 + [CH2]O	75.9
C-C	O=[C]c1cnon1 + OCCC#Cn1nnnc1[CH]B(O)O	71.1

## O=C(c1nc(B(O)O)no1)N(c1cnsc1)C(F)(F)F

bond	radicals formed	bond dissociation enthalpy (kcal/mol)
B-O	O=C(c1nc([B]O)no1)N(c1cnsc1)C(F)(F)F + [OH]	152.1
C-B	O=C(c1n[c]no1)N(c1cnsc1)C(F)(F)F + O[B]O	126.9
C-F	O=C(c1nc(B(O)O)no1)N([C](F)F)c1cnsc1 + [F]	124.6
O-H	[O]B(O)c1noc(C(=O)N(c2cnsc2)C(F)(F)F)n1 + [H]	118.7
C-H	O=C(c1nc(B(O)O)no1)N(c1[c]snc1)C(F)(F)F + [H]	118.4
C-H	O=C(c1nc(B(O)O)no1)N(c1[c]nsc1)C(F)(F)F + [H]	112.4
C-N	O=C([N]C(F)(F)F)c1nc(B(O)O)no1 + [c]1cnsc1	109.8
C-C	O=[C]N(c1cnsc1)C(F)(F)F + OB(O)c1n[c]on1	100.0
C-N	O=C([N]c1cnsc1)c1nc(B(O)O)no1 + F[C](F)F	80.5
C-N	O=[C]c1nc(B(O)O)no1 + FC(F)(F)[N]c1cnsc1	74.7

## O=C(c1nc(S)nc2snnc12)C(O)c1ccncn1

bond	radicals formed	bond dissociation enthalpy (kcal/mol)
C-H	O=C(c1nc(S)nc2snnc12)C(O)c1[c]cncn1 + [H]	115.8
O-H	[O]C(C(=O)c1nc(S)nc2snnc12)c1ccncn1 + [H]	111.1
C-H	O=C(c1nc(S)nc2snnc12)C(O)c1ccn[c]n1 + [H]	109.1
C-H	O=C(c1nc(S)nc2snnc12)C(O)c1c[c]ncn1 + [H]	107.2
C-C	O=[C]C(O)c1ccncn1 + Sc1n[c]c2nnsc2n1	90.4
S-H	O=C(c1nc([S])nc2snnc12)C(O)c1ccncn1 + [H]	90.0
C-S	O=C(c1n[c]nc2snnc12)C(O)c1ccncn1 + [SH]	88.9
C-O	O=C([CH]c1ccncn1)c1nc(S)nc2snnc12 + [OH]	84.3
C-C	O=C([CH]O)c1nc(S)nc2snnc12 + [c]1ccncn1	78.3
C-H	O=C([C](O)c1ccncn1)c1nc(S)nc2snnc12 + [H]	74.7
C-C	O=[C]c1nc(S)nc2snnc12 + O[CH]c1ccncn1	62.8

## O=C(c1nnno1)N(C=Cc1ccccc1)c1ccccc1

bond	radicals formed	bond dissociation enthalpy (kcal/mol)
C-C	[CH]=CN(C(=O)c1nnno1)c1ccccc1 + [c]1ccccc1	118.9
C-H	O=C(c1nnno1)N(C=Cc1ccccc1)c1[c]cccc1 + [H]	114.5
C-H	O=C(c1nnno1)N(C=Cc1ccccc1)c1cc[c]cc1 + [H]	113.4
C-H	O=C(c1nnno1)N(C=Cc1ccccc1)c1c[c]ccc1 + [H]	113.4
C-H	O=C(c1nnno1)N(C=Cc1cc[c]cc1)c1ccccc1 + [H]	113.1
C-H	O=C(c1nnno1)N(C=Cc1c[c]ccc1)c1ccccc1 + [H]	112.7
C-H	O=C(c1nnno1)N(C=Cc1[c]cccc1)c1ccccc1 + [H]	112.1
C-H	O=C(c1nnno1)N([C]=Cc1ccccc1)c1ccccc1 + [H]	111.3
C-H	O=C(c1nnno1)N(C=[C]c1ccccc1)c1ccccc1 + [H]	105.3
C-N	O=C([N]c1ccccc1)c1nnno1 + [CH]=Cc1ccccc1	94.3
C-N	O=C([N]C=Cc1ccccc1)c1nnno1 + [c]1ccccc1	86.2
C-N	O=[C]c1nnno1 + C(=Cc1ccccc1)[N]c1ccccc1	75.9

## O=C(c1onc2cnnc(CCO)c12)C(F)(F)F

bond	radicals formed	bond dissociation enthalpy (kcal/mol)
C-F	O=C([C](F)F)c1onc2cnnc(CCO)c12 + [F]	115.1
C-H	O=C(c1onc2[c]nnc(CCO)c12)C(F)(F)F + [H]	108.8
O-H	[O]CCc1nncc2noc(C(=O)C(F)(F)F)c12 + [H]	106.4
C-C	O=C(c1onc2cnn[c]c12)C(F)(F)F + [CH2]CO	104.0
C-C	O=[C]C(F)(F)F + OCCc1nncc2no[c]c12	101.9
C-O	[CH2]Cc1nncc2noc(C(=O)C(F)(F)F)c12 + [OH]	96.3
C-H	O=C(c1onc2cnnc(C[CH]O)c12)C(F)(F)F + [H]	95.1
C-H	O=C(c1onc2cnnc([CH]CO)c12)C(F)(F)F + [H]	87.7
C-C	O=[C]c1onc2cnnc(CCO)c12 + F[C](F)F	83.1
C-C	[CH2]c1nncc2noc(C(=O)C(F)(F)F)c12 + [CH2]O	76.1

## O=C(c1snnc1F)C(Cl)[N+](=O)[O-]

bond	radicals formed	bond dissociation enthalpy (kcal/mol)
C-F	O=C(c1[c]nns1)C(Cl)[N+](=O)[O-] + [F]	126.0
C-C	O=[C]C(Cl)[N+](=O)[O-] + Fc1[c]snn1	103.8
C-H	O=C([C](Cl)[N+](=O)[O-])c1snnc1F + [H]	92.3
C-Cl	O=C([CH][N+](=O)[O-])c1snnc1F + [Cl]	74.2
C-C	O=[C]c1snnc1F + O=[N+]([O-])[CH]Cl	73.5